# Enthalpies of isomers, computed (isolated molecules, 298.15 K)

## C7H13NO2 (±0.009 eV)

| isomer | relative enthalpy (eV) |
| --- | --- |
| C1C[C@H]2NCOC[C@@H]2CO1 | 0.000 |
| C1C[C@H]2NCOC[C@H]2CO1 | 0.117 |

## C12H12F3NO (±0.012 eV)

| isomer | relative enthalpy (eV) |
| --- | --- |
| Nc1ccc(/C(=C\OC(F)(F)F)C2CC2)cc1 | 0.000 |
| Nc1ccc(/C(=C/OC(F)(F)F)C2CC2)cc1 | 0.005 |

## C11H23N3O2S2 (±0.03 eV)

| isomer | relative enthalpy (eV) |
| --- | --- |
| CN[C@H]1CNCCC[C@H]1NS(=O)(=O)[C@@H]1CCCS1 | 0.000 |
| NN[C@H]1CC[C@H](CO[C@@H]2CCCS[C@H]2O)S[C@@H]1N | 0.785 |

## C4H7NO2S (±0.008 eV)

| isomer | relative enthalpy (eV) |
| --- | --- |
| O=[N+]([O-])C/C=C/CS | 0.000 |
| O=[N+]([O-])C/C=C\CS | 0.033 |

## C7H14B2O4 (±0.01 eV)

| isomer | relative enthalpy (eV) |
| --- | --- |
| C=C[C@@H](C[C@@H](C=C)B(O)O)B(O)O | 0.000 |
| C=C[C@H](C[C@@H](C=C)B(O)O)B(O)O | 0.025 |

## C3H4FNO5 (±0.02 eV)

| isomer | relative enthalpy (eV) |
| --- | --- |
| O=C(OCF)OC[N+](=O)[O-] | 0.000 |
| O=C(OC[N+](=O)[O-])[C@H](O)F | 0.086 |
| O=C(OCF)[C@H](O)[N+](=O)[O-] | 0.182 |
| O=C(CCF)OO[N+](=O)[O-] | 3.515 |

## C8H17BN2O3S (±0.011 eV)

| isomer | relative enthalpy (eV) |
| --- | --- |
| NC[C@]12CCS[C@]1(B(O)O)OCCCN2 | 0.000 |
| NC[C@]12CCS[C@@]1(B(O)O)OCCCN2 | 0.039 |

## C7H9FO3 (±0.009 eV)

| isomer | relative enthalpy (eV) |
| --- | --- |
| C=C(F)CO/C=C\OC(C)=O | 0.000 |
| C=C(F)CO/C=C/OC(C)=O | 0.011 |